Computed conformers (gas phase, atoms numbered as in the SMILES, hydrogens last, from a machine-learned potential, ±0.1 kcal/mol)

**C=C[C@@H](O)S/C=C\c1ccc(F)cc1**

conformer: shape | ΔE (kcal/mol)
1: C1-C2-C3-O4 -4°; C2-C3-O4-H19 171°; C2-C3-S5-C6 -62°; C3-S5-C6-C7 -165°; C6-C7-C8-C9 156° | 0.00
2: C1-C2-C3-O4 -4°; C2-C3-O4-H19 172°; C2-C3-S5-C6 -61°; C3-S5-C6-C7 -171°; C6-C7-C8-C9 166° | 0.02
3: C1-C2-C3-O4 2°; C2-C3-O4-H19 69°; C2-C3-S5-C6 172°; C3-S5-C6-C7 169°; C6-C7-C8-C9 -159° | 0.45
4: C1-C2-C3-O4 121°; C2-C3-O4-H19 68°; C2-C3-S5-C6 179°; C3-S5-C6-C7 170°; C6-C7-C8-C9 -157° | 1.52

**NN[C@@H]1CSc2c[nH]cc2N(CO)C1**

1: H15-N1-N2-C3 29°; N1-N2-C3-C4 -163°; C10-N11-C12-O13 -75°; N11-C12-O13-H26 -66° | 0.00
2: H15-N1-N2-C3 -152°; N1-N2-C3-C4 -54°; C10-N11-C12-O13 -166°; N11-C12-O13-H26 42° | 0.01
3: H15-N1-N2-C3 -152°; N1-N2-C3-C4 -51°; C10-N11-C12-O13 72°; N11-C12-O13-H26 160° | 0.10
4: H15-N1-N2-C3 34°; N1-N2-C3-C4 -59°; C10-N11-C12-O13 71°; N11-C12-O13-H26 -56° | 2.79
5: H15-N1-N2-C3 -3°; N1-N2-C3-C4 73°; C10-N11-C12-O13 -161°; N11-C12-O13-H26 45° | 3.58